Bond strengths, computed (isolated molecules, 298.15 K, from a machine-learned potential, ±0.019 eV)

CO[SiH2]NC(C)=O

| bond | radicals formed | bond dissociation enthalpy (eV) |
| --- | --- | --- |
| C-C | CO[SiH2]N[C]=O + [CH3] | 3.858 |
| Si-H | CO[SiH]NC(C)=O + [H] | 4.138 |
| C-O | [CH3] + CC(=O)N[SiH2][O] | 4.151 |
| C-H | [CH2]O[SiH2]NC(C)=O + [H] | 4.224 |
| C-H | [CH2]C(=O)N[SiH2]OC + [H] | 4.339 |
| C-N | CO[SiH2][NH] + C[C]=O | 4.561 |
| N-H | CO[SiH2][N]C(C)=O + [H] | 4.857 |
| N-Si | CO[SiH2] + CC([NH])=O | 5.100 |
| O-Si | C[O] + CC(=O)N[SiH2] | 5.153 |

CO[SiH2]OC(C)=O

| bond | radicals formed | bond dissociation enthalpy (eV) |
| --- | --- | --- |
| C-C | CO[SiH2]O[C]=O + [CH3] | 4.094 |
| Si-H | CO[SiH]OC(C)=O + [H] | 4.149 |
| C-O | [CH3] + CC(=O)O[SiH2][O] | 4.154 |
| C-H | [CH2]O[SiH2]OC(C)=O + [H] | 4.242 |
| C-H | [CH2]C(=O)O[SiH2]OC + [H] | 4.266 |
| C-O | CO[SiH2][O] + C[C]=O | 4.758 |
| O-Si | C[O] + CC(=O)O[SiH2] | 5.245 |
| O-Si | CO[SiH2] + CC([O])=O | 5.329 |

CO[SiH2]OCC#N

| bond | radicals formed | bond dissociation enthalpy (eV) |
| --- | --- | --- |
| C-O | CO[SiH2][O] + [CH2]C#N | 3.700 |
| C-H | CO[SiH2]O[CH]C#N + [H] | 3.805 |
| C-O | [CH3] + N#CCO[SiH2][O] | 4.147 |
| Si-H | CO[SiH]OCC#N + [H] | 4.172 |
| C-H | [CH2]O[SiH2]OCC#N + [H] | 4.274 |
| C-C | [CH2]O[SiH2]OC + [C]#N | 4.954 |
| O-Si | C[O] + N#CCO[SiH2] | 5.270 |
| O-Si | CO[SiH2] + N#CC[O] | 5.315 |

CO[SiH2]S

| bond | radicals formed | bond dissociation enthalpy (eV) |
| --- | --- | --- |
| S-H | CO[SiH2][S] + [H] | 3.890 |
| Si-H | CO[SiH]S + [H] | 4.009 |
| S-Si | CO[SiH2] + [SH] | 4.073 |
| C-O | [CH3] + [O][SiH2]S | 4.114 |
| C-H | [CH2]O[SiH2]S + [H] | 4.231 |
| O-Si | C[O] + [SiH2]S | 4.976 |